Computed deprotonation enthalpies (isolated molecules, 298.15 K, machine-learned potential, ±0.5 kcal/mol)

CS(=O)(=O)c1ccc(C#N)o1:

| ion formed | atom | deprotonation enthalpy (kcal/mol) |
| --- | --- | --- |
| [CH2-]S(=O)(=O)c1ccc(C#N)o1 | C | 349.9 |

CS(=O)(=O)c1ccc(F)o1:

| ion formed | atom | deprotonation enthalpy (kcal/mol) |
| --- | --- | --- |
| [CH2-]S(=O)(=O)c1ccc(F)o1 | C | 358.8 |